# Calculated electron affinities of radicals (isolated molecules, 298.15 K, machine-learned potential, ±1.9 kJ/mol)

{"radical": "COC1=CC(F)=N[N]1", "anion": "COc1cc(F)n[n-]1", "electron_affinity_kj_per_mol": 268}